# Computed enthalpies of isomers (isolated molecules, 298.15 K)

## C12H11N (±1 kJ/mol)

{"isomer": "N#C/C=C\\[C@H]1C[C@H]1c1ccccc1", "delta_h_relative_to_the_lowest_isomer_listed_kj_per_mol": 0}
{"isomer": "N#C/C=C\\[C@H]1C[C@@H]1c1ccccc1", "delta_h_relative_to_the_lowest_isomer_listed_kj_per_mol": 1}
{"isomer": "N#C/C=C/[C@H]1C[C@@H]1c1ccccc1", "delta_h_relative_to_the_lowest_isomer_listed_kj_per_mol": 3}
{"isomer": "N#C/C=C/[C@H]1C[C@H]1c1ccccc1", "delta_h_relative_to_the_lowest_isomer_listed_kj_per_mol": 3}

## C6H12FNO2 (±0.8 kJ/mol)

{"isomer": "OCN[C@H]1CCC[C@]1(O)F", "delta_h_relative_to_the_lowest_isomer_listed_kj_per_mol": 0}
{"isomer": "OCN[C@H]1CCC[C@@]1(O)F", "delta_h_relative_to_the_lowest_isomer_listed_kj_per_mol": 2}

## C11H20O2 (±1 kJ/mol)

{"isomer": "CC(C)(C)[C@H]1CCCC[C@@H]1C(=O)O", "delta_h_relative_to_the_lowest_isomer_listed_kj_per_mol": 0}
{"isomer": "CC(C)(C)[C@H]1CCCC[C@H]1C(=O)O", "delta_h_relative_to_the_lowest_isomer_listed_kj_per_mol": 1}

## C11H16N2O (±1 kJ/mol)

{"isomer": "C#C[C@H]1CNC[C@@H]2CCC[C@@]21C(N)=O", "delta_h_relative_to_the_lowest_isomer_listed_kj_per_mol": 0}
{"isomer": "C#C[C@H]1CNC[C@H]2CCC[C@]21C(N)=O", "delta_h_relative_to_the_lowest_isomer_listed_kj_per_mol": 1}
{"isomer": "C#C[C@H]1CNC[C@H]2CCC[C@@]21C(N)=O", "delta_h_relative_to_the_lowest_isomer_listed_kj_per_mol": 13}
{"isomer": "C#C[C@H]1CNC[C@@H]2CCC[C@]21C(N)=O", "delta_h_relative_to_the_lowest_isomer_listed_kj_per_mol": 21}

## C8H11NOS (±2 kJ/mol)

{"isomer": "CSc1c(O)cccc1CN", "delta_h_relative_to_the_lowest_isomer_listed_kj_per_mol": 0}
{"isomer": "CC(=O)NC#C[C@H]1CCSC1", "delta_h_relative_to_the_lowest_isomer_listed_kj_per_mol": 134}

## C8H13NSi (±0.8 kJ/mol)

{"isomer": "C=C(/C=C/C#N)[Si](C)(C)C", "delta_h_relative_to_the_lowest_isomer_listed_kj_per_mol": 0}
{"isomer": "C=C(/C=C\\C#N)[Si](C)(C)C", "delta_h_relative_to_the_lowest_isomer_listed_kj_per_mol": 8}

## C11H10F3NO2 (±1.1 kJ/mol)

{"isomer": "N/C(O)=C/C(=O)Cc1ccc(C(F)(F)F)cc1", "delta_h_relative_to_the_lowest_isomer_listed_kj_per_mol": 0}
{"isomer": "N/C(O)=C\\C(=O)Cc1ccc(C(F)(F)F)cc1", "delta_h_relative_to_the_lowest_isomer_listed_kj_per_mol": 23}

## C15H20O (±1.1 kJ/mol)

{"isomer": "CC(C)C/C=C/C(=O)CCc1ccccc1", "delta_h_relative_to_the_lowest_isomer_listed_kj_per_mol": 0}
{"isomer": "CC(C)C/C=C\\C(=O)CCc1ccccc1", "delta_h_relative_to_the_lowest_isomer_listed_kj_per_mol": 8}